**Electron affinities of radicals, calculated (gas phase, 298.15 K, from a machine-learned potential, ±0.5 kcal/mol)**

radical	anion	electron affinity (kcal/mol)
CC(C)(Br)CC([O])=O	CC(C)(Br)CC(=O)[O-]	87.9
CC(C)(Br)CC([NH])=O	CC(C)(Br)CC([NH-])=O	74.1